Distorted molecules: calculated positions (Å), relaxed positions (Å), forces (meV/Å, ±9) and work on the way back, half of force times distance (meV); atoms in the order of the SMILES, hydrogens last

# CN(C)/C=C\P(=O)(O)O

atom  x (Å)   y (Å)   z (Å)   x0 (Å)  y0 (Å)  z0 (Å)  Fx (meV/Å)  Fy (meV/Å)  Fz (meV/Å)  work (meV)
C1    -0.963  0.124   -2.543  -1.004  0.157   -2.570  -3314       2462        197         106
N2    -0.812  0.179   -1.142  -0.720  0.148   -1.151  435         -3909       1633        73
C3    -0.306  1.364   -0.566  -0.353  1.426   -0.578  1441        2272        -8128       85
C4    -0.547  -1.109  -0.463  -0.456  -1.028  -0.542  -4432       3778        -11514      406
C5    0.038   -1.311  0.564   0.080   -1.324  0.671   5324        -3668       13579       862
P6    0.676   -0.300  2.011   0.725   -0.312  1.945   937         -248        -4264       165
O7    -0.073  0.771   2.640   -0.108  0.715   2.584   -443        387         422         -15
O8    1.249   -1.356  2.997   1.243   -1.392  3.002   222         -1006       281         18
O9    2.031   0.126   1.217   2.062   0.287   1.311   766         4440        3739        545
H10   -0.138  0.321   -3.134  -0.119  0.420   -3.156  2086        688         -972        65
H11   -1.798  0.892   -2.790  -1.786  0.884   -2.785  1437        -926        -31         12
H12   -1.361  -0.774  -2.885  -1.348  -0.825  -2.884  -658        -1846       -195        43
H13   -0.581  1.402   0.324   -0.560  1.438   0.488   -1938       378         8083        649
H14   0.782   1.589   -0.680  0.705   1.649   -0.741  -608        -473        -16         10
H15   -0.877  2.242   -1.062  -0.951  2.200   -1.055  976         -1244       566         -8
H16   -0.706  -2.002  -1.085  -0.757  -1.876  -1.147  -585        780         -84         67
H17   0.146   -2.405  0.980   0.113   -2.377  0.909   -272        1959        -1263       77
H18   0.880   -1.215  3.856   0.847   -1.207  3.857   -312        -49         919         5
H19   2.363   1.025   1.872   2.388   1.019   1.844   -1061       -3778       -2953       39

Sum of the work: 3205 meV. Energy above the relaxed shape: 3226 meV

# C=C[C@@H](C#CC)OC(=O)CCOC

atom  x (Å)   y (Å)   z (Å)   x0 (Å)  y0 (Å)  z0 (Å)  Fx (meV/Å)  Fy (meV/Å)  Fz (meV/Å)  work (meV)
C1    -3.864  0.014   1.151   -3.830  -0.053  1.149   1383        -356        -1051       36
C2    -2.673  0.499   0.568   -2.729  0.532   0.687   -2855       205         4206        334
C3    -1.198  0.141   0.990   -1.330  0.060   0.953   -12360      -12810      -3960       1408
C4    -1.266  -1.338  1.701   -1.244  -1.208  1.673   -917        29031       -13248      2062
C5    -1.195  -2.281  2.122   -1.170  -2.259  2.260   2359        -28118      14131       695
C6    -1.061  -3.597  3.046   -1.062  -3.529  2.970   3411        5385        -1650       244
O7    -0.798  0.094   -0.235  -0.700  -0.063  -0.345  5850        -823        -7098       742
C8    0.593   0.127   -0.435  0.638   0.099   -0.356  337         374         10041       399
O9    1.308   0.279   0.654   1.292   0.366   0.616   -2753       -459        -4991       97
C10   1.118   -0.120  -1.683  1.199   -0.130  -1.737  2031        -864        -6939       274
C11   2.344   0.780   -2.030  2.348   0.807   -2.014  44          1726        2735        45
O12   1.848   2.127   -2.162  1.817   2.110   -2.118  -1724       -502        521         42
C13   2.782   3.175   -2.161  2.835   3.075   -2.244  5961        -10075      -341        676
H14   -3.736  -0.974  1.767   -3.774  -0.950  1.750   -715        2121        -1084       48
H15   -4.931  0.472   0.888   -4.804  0.359   0.935   2621        -1234       590         250
H16   -2.709  1.450   0.066   -2.785  1.427   0.081   -33         62          -511        -3
H17   -0.783  0.721   1.477   -0.780  0.820   1.508   6926        9924        8864        639
H18   -0.281  -4.202  2.626   -0.236  -4.115  2.572   475         -241        160         -4
H19   -1.925  -4.034  2.919   -1.975  -4.111  2.866   -4430       -2612       -60         213
H20   -0.870  -3.244  4.070   -0.879  -3.361  4.030   -46         -409        -520        35
H21   1.614   -1.144  -1.912  1.546   -1.164  -1.774  -1405       1131        1172        117
H22   0.324   0.014   -2.522  0.414   -0.010  -2.479  1266        -181        1465        91
H23   3.144   0.715   -1.187  3.075   0.759   -1.198  -1471       166         -1076       60
H24   2.846   0.469   -2.906  2.850   0.529   -2.948  255         -404        -1304       16
H25   3.417   2.876   -3.096  3.442   2.895   -3.137  -213        1005        1393        -22
H26   3.464   3.002   -1.282  3.489   3.073   -1.367  -630        920         -633        52
H27   2.496   4.048   -2.347  2.353   4.045   -2.330  -3372       7041        -813        224

Sum of the work: 8770 meV. Energy above the relaxed shape: 8096 meV